## Computed effects of one substituent (isolated molecules, 298.15 K, ±2 kJ/mol)

### Bond dissociation enthalpy

substituent: molecule, product, bond dissociation enthalpy (kJ/mol)
dimethylamino: CN(C)CCc1cccc(C=O)c1, CN(C)CCc1cc[c]c(C=O)c1 + [H], 475.0
carbamoyl: NC(=O)CCc1cccc(C=O)c1, NC(=O)CCc1cc[c]c(C=O)c1 + [H], 475.0
methoxy: COCCc1cccc(C=O)c1, COCCc1cc[c]c(C=O)c1 + [H], 475.0
acetyl: CC(=O)CCc1cccc(C=O)c1, CC(=O)CCc1cc[c]c(C=O)c1 + [H], 475.0
cyclopropyl: O=Cc1cccc(CCC2CC2)c1, O=Cc1[c]ccc(CCC2CC2)c1 + [H], 475.0
H: CCc1cccc(C=O)c1, CCc1cc[c]c(C=O)c1 + [H], 475.1
formyl: O=CCCc1cccc(C=O)c1, O=CCCc1cc[c]c(C=O)c1 + [H], 475.2
carboxy: O=Cc1cccc(CCC(=O)O)c1, O=Cc1[c]ccc(CCC(=O)O)c1 + [H], 475.2
amino: NCCc1cccc(C=O)c1, NCCc1cc[c]c(C=O)c1 + [H], 475.2
chloro: O=Cc1cccc(CCCl)c1, O=Cc1[c]ccc(CCCl)c1 + [H], 475.3
tert-butyl: CC(C)(C)CCc1cccc(C=O)c1, CC(C)(C)CCc1cc[c]c(C=O)c1 + [H], 475.3
methyl: CCCc1cccc(C=O)c1, CCCc1cc[c]c(C=O)c1 + [H], 475.3
methylthio: CSCCc1cccc(C=O)c1, CSCCc1cc[c]c(C=O)c1 + [H], 475.3
fluoro: O=Cc1cccc(CCF)c1, O=Cc1[c]ccc(CCF)c1 + [H], 475.4
bromo: O=Cc1cccc(CCBr)c1, O=Cc1[c]ccc(CCBr)c1 + [H], 475.4
acetoxy: CC(=O)OCCc1cccc(C=O)c1, CC(=O)OCCc1cc[c]c(C=O)c1 + [H], 475.4
mercapto: O=Cc1cccc(CCS)c1, O=Cc1[c]ccc(CCS)c1 + [H], 475.5
phenyl: O=Cc1cccc(CCc2ccccc2)c1, O=Cc1[c]ccc(CCc2ccccc2)c1 + [H], 475.7
cyano: N#CCCc1cccc(C=O)c1, N#CCCc1cc[c]c(C=O)c1 + [H], 475.8
nitro: O=Cc1cccc(CC[N+](=O)[O-])c1, O=Cc1[c]ccc(CC[N+](=O)[O-])c1 + [H], 475.9

substituent: molecule, product, bond dissociation enthalpy (kJ/mol)
propargyl: C#CCc1ccc(F)cc1, C#CCc1c[c]c(F)cc1 + [H], 479.5
trimethylsilyl: C[Si](C)(C)c1ccc(F)cc1, C[Si](C)(C)c1c[c]c(F)cc1 + [H], 479.8
isopropyl: CC(C)c1ccc(F)cc1, CC(C)c1c[c]c(F)cc1 + [H], 480.5
cyclobutyl: (4-fluorophenyl)cyclobutane (Fc1ccc(C2CCC2)cc1), Fc1[c]cc(C2CCC2)cc1 + [H], 480.6
cyclopropyl: (4-fluorophenyl)cyclopropane (Fc1ccc(C2CC2)cc1), Fc1[c]cc(C2CC2)cc1 + [H], 480.8
acetamido: CC(=O)Nc1ccc(F)cc1, CC(=O)Nc1c[c]c(F)cc1 + [H], 481.3
diazomethyl: [N-]=[N+]=Cc1ccc(F)cc1, [N-]=[N+]=Cc1c[c]c(F)cc1 + [H], 481.8
2-thienyl: 2-(4-fluorophenyl)thiophene (Fc1ccc(-c2cccs2)cc1), Fc1[c]cc(-c2cccs2)cc1 + [H], 481.9
hydroperoxy: OOc1ccc(F)cc1, OOc1c[c]c(F)cc1 + [H], 481.9
acetyl: CC(=O)c1ccc(F)cc1, CC(=O)c1c[c]c(F)cc1 + [H], 482.0
dimethoxyphosphoryloxy: COP(=O)(OC)Oc1ccc(F)cc1, COP(=O)(OC)Oc1c[c]c(F)cc1 + [H], 482.4
carbamoyl: NC(=O)c1ccc(F)cc1, NC(=O)c1c[c]c(F)cc1 + [H], 482.7
bromo: Fc1ccc(Br)cc1, Fc1[c]cc(Br)cc1 + [H], 482.8
methoxycarbonyl: COC(=O)c1ccc(F)cc1, COC(=O)c1c[c]c(F)cc1 + [H], 483.2
cyanomethyl: N#CCc1ccc(F)cc1, N#CCc1c[c]c(F)cc1 + [H], 483.5
phosphono: O=P(O)(O)c1ccc(F)cc1, O=P(O)(O)c1c[c]c(F)cc1 + [H], 483.7
nitroamino: O=[N+]([O-])Nc1ccc(F)cc1, O=[N+]([O-])Nc1c[c]c(F)cc1 + [H], 484.2
nitro: O=[N+]([O-])c1ccc(F)cc1, O=[N+]([O-])c1c[c]c(F)cc1 + [H], 485.7

### Oxime formation with NO

substituent: molecule, product, reaction enthalpy (kJ/mol)
dimethylamino: C=CCC(=O)C(O)N(C)C, C=CCC(=NO)C(O)N(C)C + O, -43.3
phenoxy: C=CCC(=O)C(O)Oc1ccccc1, C=CCC(=NO)C(O)Oc1ccccc1 + O, -41.8
4-methoxyphenyl: C=CCC(=O)C(O)c1ccc(OC)cc1, C=CCC(=NO)C(O)c1ccc(OC)cc1 + O, -40.1
H: C=CCC(=O)CO, C=CCC(CO)=NO + O, -39.9
propargyl: C#CCC(O)C(=O)CC=C, C#CCC(O)C(CC=C)=NO + O, -38.2
carboxy: C=CCC(=O)C(O)C(=O)O, C=CCC(=NO)C(O)C(=O)O + O, -37.6
4-chlorophenyl: C=CCC(=O)C(O)c1ccc(Cl)cc1, C=CCC(=NO)C(O)c1ccc(Cl)cc1 + O, -37.5